Bonds broken and formed (calculated, isolated molecules, 298.15 K, bond dissociation enthalpies in kcal/mol, ±0.4 kcal/mol):

C#CBC + ClCl -> Cl + C#CBCCl: ΔH -24.9 kcal/mol
  broken: H-C in C#CBC 94.6, Cl-Cl in ClCl 57.8
  formed: H-Cl in Cl 103.0, C-Cl in C#CBCCl 74.3